Calculated electron affinities of radicals (isolated molecules, 298.15 K, from a machine-learned potential, ±0.02 eV)

radical,anion,electron affinity (eV)
O=C([N]CS)NCCl,O=C([N-]CS)NCCl,3.187
O=C(NC[S])NCCl,O=C(NC[S-])NCCl,2.948
O=C([N]CS)NCS,O=C([N-]CS)NCS,3.057
O=C(NC[S])NCS,O=C(NC[S-])NCS,2.850
[C]#CCNCBr,[C-]#CCNCBr,3.388